Enthalpies of homolysis, calculated (gas phase, 298.15 K, some bonds left out, from a machine-learned potential, ±0.02 eV)

CC(=O)COc1cccc(C)c1:

bond  radicals formed                enthalpy of homolysis (eV)
C-C   [CH3] + Cc1cccc(OC[C]=O)c1     3.737
C-C   C[C]=O + [CH2]Oc1cccc(C)c1     3.484
C-O   [CH2]C(C)=O + Cc1cccc([O])c1   2.581
C-O   CC(=O)C[O] + Cc1c[c]ccc1       4.385
C-C   CC(=O)COc1c[c]ccc1 + [CH3]     4.485
C-H   [CH2]C(=O)COc1cccc(C)c1 + [H]  4.163
C-H   CC(=O)[CH]Oc1cccc(C)c1 + [H]   3.745
C-H   CC(=O)COc1[c]ccc(C)c1 + [H]    4.907
C-H   CC(=O)COc1c[c]cc(C)c1 + [H]    4.883
C-H   CC(=O)COc1cc[c]c(C)c1 + [H]    4.928
C-H   [CH2]c1cccc(OCC(C)=O)c1 + [H]  3.883
C-H   CC(=O)COc1[c]c(C)ccc1 + [H]    4.882

CC(OO)[N+](=O)[O-]:

bond  radicals formed               enthalpy of homolysis (eV)
C-O   C[CH][N+](=O)[O-] + [O]O      3.033
O-O   CC([O])[N+](=O)[O-] + [OH]    2.035
C-H   [CH2]C(OO)[N+](=O)[O-] + [H]  4.509
O-H   CC(O[O])[N+](=O)[O-] + [H]    4.039

CCC1CCCC(O)S1:

bond  radicals formed           enthalpy of homolysis (eV)
C-C   [CH3] + [CH2]C1CCCC(O)S1  3.870
C-C   [CH2]C + OC1CCC[CH]S1     3.624
C-O   CCC1CCC[CH]S1 + [OH]      3.935
C-H   [CH2]CC1CCCC(O)S1 + [H]   4.395
C-H   C[CH]C1CCCC(O)S1 + [H]    4.246
C-H   CC[C]1CCCC(O)S1 + [H]     4.050
C-H   CCC1[CH]CCC(O)S1 + [H]    4.258
C-H   CCC1C[CH]CC(O)S1 + [H]    4.320
C-H   CCC1CC[CH]C(O)S1 + [H]    4.315
C-H   CCC1CCC[C](O)S1 + [H]     4.008
O-H   CCC1CCCC([O])S1 + [H]     4.463